**Bond strengths of CCCc1cccc(C2CO2)c1 (calculated, isolated molecules, 298.15 K, machine-learned potential, ±0.5 kcal/mol)**

{"bond": "C-H", "radicals_formed": "CCCc1[c]c(C2CO2)ccc1 + [H] (hydrogen atom)", "bond_dissociation_enthalpy_kcal_per_mol": 113.5}
{"bond": "C-H", "radicals_formed": "CCCc1cc[c]c(C2CO2)c1 + [H] (hydrogen atom)", "bond_dissociation_enthalpy_kcal_per_mol": 113.2}
{"bond": "C-H", "radicals_formed": "CCCc1[c]ccc(C2CO2)c1 + [H] (hydrogen atom)", "bond_dissociation_enthalpy_kcal_per_mol": 112.9}
{"bond": "C-H", "radicals_formed": "CCCc1c[c]cc(C2CO2)c1 + [H] (hydrogen atom)", "bond_dissociation_enthalpy_kcal_per_mol": 112.6}
{"bond": "C-C", "radicals_formed": "CCCc1c[c]ccc1 + [CH]1CO1", "bond_dissociation_enthalpy_kcal_per_mol": 109.7}
{"bond": "C-H", "radicals_formed": "CCCc1cccc(C2[CH]O2)c1 + [H] (hydrogen atom)", "bond_dissociation_enthalpy_kcal_per_mol": 103.5}
{"bond": "C-C", "radicals_formed": "[CH2]CC + [c]1cccc(C2CO2)c1", "bond_dissociation_enthalpy_kcal_per_mol": 102.9}
{"bond": "C-H", "radicals_formed": "[CH2]CCc1cccc(C2CO2)c1 + [H] (hydrogen atom)", "bond_dissociation_enthalpy_kcal_per_mol": 101.5}
{"bond": "C-H", "radicals_formed": "C[CH]Cc1cccc(C2CO2)c1 + [H] (hydrogen atom)", "bond_dissociation_enthalpy_kcal_per_mol": 99.1}
{"bond": "C-H", "radicals_formed": "CCCc1cccc([C]2CO2)c1 + [H] (hydrogen atom)", "bond_dissociation_enthalpy_kcal_per_mol": 97.2}
{"bond": "C-C", "radicals_formed": "[CH3] (methyl radical) + [CH2]Cc1cccc(C2CO2)c1", "bond_dissociation_enthalpy_kcal_per_mol": 90.0}
{"bond": "C-H", "radicals_formed": "CC[CH]c1cccc(C2CO2)c1 + [H] (hydrogen atom)", "bond_dissociation_enthalpy_kcal_per_mol": 88.2}
{"bond": "C-C", "radicals_formed": "[CH2]C (ethyl radical) + [CH2]c1cccc(C2CO2)c1", "bond_dissociation_enthalpy_kcal_per_mol": 76.9}